Computed isomers (isolated molecules, 298.15 K)

C6H12O3Si (±1.9 kJ/mol)

{"isomer": "C[Si](C)(C)C(=O)CC(=O)O", "relative_enthalpy_kj_per_mol": 0}
{"isomer": "CC(=O)CC[SiH2]CC(=O)O", "relative_enthalpy_kj_per_mol": 35}
{"isomer": "CC(=O)C[SiH2]CCC(=O)O", "relative_enthalpy_kj_per_mol": 38}
{"isomer": "CC(=O)C[SiH2]COC(C)=O", "relative_enthalpy_kj_per_mol": 88}
{"isomer": "C[Si](C)(C)C(=O)C(=O)CO", "relative_enthalpy_kj_per_mol": 95}
{"isomer": "CC(=O)C[SiH2]OC[C@@H]1CO1", "relative_enthalpy_kj_per_mol": 152}

C11H20N4O4S (±4 kJ/mol)

{"isomer": "CC[C@@H](CO)NNc1cc(S(N)(=O)=O)c(CCO)cn1", "relative_enthalpy_kj_per_mol": 0}
{"isomer": "C[C@@H]([C@H]1CCC[C@@H](O)C1)n1nnc(S(=O)(=O)CCO)n1", "relative_enthalpy_kj_per_mol": 33}

C12H12O2 (±1 kJ/mol)

{"isomer": "C=C/C=C/C(=O)c1ccc(OC)cc1", "relative_enthalpy_kj_per_mol": 0}
{"isomer": "C=C/C=C\\C(=O)c1ccc(OC)cc1", "relative_enthalpy_kj_per_mol": 8}

C12H16N8O2SSi (±1.4 kJ/mol)

{"isomer": "CN(C/C=N/O)c1nnc(S[Si](C)(C)C)c(C#Cc2nnno2)n1", "relative_enthalpy_kj_per_mol": 0}
{"isomer": "CN(C/C=N\\O)c1nnc(S[Si](C)(C)C)c(C#Cc2nnno2)n1", "relative_enthalpy_kj_per_mol": 2}